**Tautomers (calculated, gas phase, 298.15 K, ±0.3 to 0.7 kcal/mol)**

| tautomer A | tautomer B | ΔH (A to B) (kcal/mol) | ΔG (A to B) (kcal/mol) |
| --- | --- | --- | --- |
| CC(C)(C)CC=CC(=O)CCc1ccccc1 | CC(C)(C)C=CC=C(O)CCc1ccccc1 | 9.9 | 9.4 |
| CC(C)(C)CC=CC(=O)CCc1ccccc1 | CC(C)(C)C=CCC(O)=CCc1ccccc1 | 13.5 | 13.3 |
| CC(C)(C)CC=CC(=O)CCc1ccccc1 | CC(C)(C)C=CCC(=O)CCc1ccccc1 | 2.4 | 2.4 |
| CC(C)(C)CC=CC(=O)CCc1ccccc1 | CC(C)(C)CC=CC(O)=CCc1ccccc1 | 11.2 | 10.8 |
| CC(=O)Oc1cccc(CCl)c1 | C=C(O)Oc1cccc(CCl)c1 | 24.6 | 25.0 |
| CC(=O)NC1CCCCC1F | CC(O)=NC1CCCCC1F | 12.9 | 13.3 |
| CC(=O)NC1CCCCC1F | C=C(O)NC1CCCCC1F | 25.3 | 26.2 |
| O=C(C1CC1)[N+](=O)[O-] | O=[N+]([O-])C(O)=C1CC1 | 20.1 | 20.3 |
| C=C(C)CC(=N)O | C=C(C)CC(N)=O | -11.4 | -11.9 |
| C=C(C)CC(=N)O | C=C(C)C=C(N)O | 8.2 | 8.5 |
| O=C(OCCl)C(O)Cc1ccccc1 | OC(Cc1ccccc1)=C(O)OCCl | 22.9 | 22.5 |
| O=C(OCCl)C(O)Cc1ccccc1 | O=C(Cc1ccccc1)C(O)OCCl | 10.1 | 10.0 |
| O=C(OCCl)C(O)Cc1ccccc1 | OC(=Cc1ccccc1)C(O)OCCl | 19.8 | 19.8 |
| CC(=O)c1cccc(S(=O)(=O)NCC(N)=O)c1 | C=C(O)c1cccc(S(=O)(=O)NCC(N)=O)c1 | 13.4 | 12.8 |
| CC(=O)c1cccc(S(=O)(=O)NCC(N)=O)c1 | C=C(O)c1cccc(S(=O)(=O)NC=C(N)O)c1 | 32.8 | 32.8 |
| CC(=O)c1cccc(S(=O)(=O)NCC(N)=O)c1 | C=C(O)c1cccc(S(=O)(=O)NCC(=N)O)c1 | 25.3 | 26.8 |
| CC(=O)c1cccc(S(=O)(=O)NCC(N)=O)c1 | CC(=O)c1cccc(S(=O)(=O)NCC(=N)O)c1 | 14.3 | 13.9 |
| O=C(COc1ccccc1)NO | ON=C(O)COc1ccccc1 | 3.8 | 4.1 |
| O=C(COc1ccccc1)NO | O=NC(O)COc1ccccc1 | 25.5 | 25.4 |
| O=C(COc1ccccc1)NO | ONC(O)=COc1ccccc1 | 22.3 | 22.3 |
| C=CC(NC(C)=O)SC#N | C=CC(N=C(C)O)SC#N | 14.2 | 14.6 |
| C=CC(NC(C)=O)SC#N | C=CC(NC(=C)O)SC#N | 24.9 | 25.2 |
| COC(=O)c1cccc(C=CCC(C)=O)c1 | C=C(O)CC=Cc1cccc(C(=O)OC)c1 | 11.4 | 12.1 |
| COC(=O)c1cccc(C=CCC(C)=O)c1 | COC(=O)c1cccc(CC=CC(C)=O)c1 | 0.6 | 1.2 |
| COC(=O)c1cccc(C=CCC(C)=O)c1 | C=C(O)C=CCc1cccc(C(=O)OC)c1 | 10.6 | 11.8 |
| COC(=O)c1cccc(C=CCC(C)=O)c1 | COC(=O)c1cccc(C=CC=C(C)O)c1 | 4.8 | 5.3 |
| CC(=O)Oc1nc2ccc(C(C)=O)cc2[nH]1 | C=C(O)C1C=CC2=NC(OC(C)=O)=NC2=C1 | 47.8 | 47.4 |
| CC(=O)Oc1nc2ccc(C(C)=O)cc2[nH]1 | C=C(O)OC1=NC2=CC(C(=C)O)C=CC2=N1 | 65.4 | 66.3 |
| CC(=O)Oc1nc2ccc(C(C)=O)cc2[nH]1 | C=C(O)c1ccc2[nH]c(OC(C)=O)nc2c1 | 13.6 | 13.9 |
| CC(=O)Oc1nc2ccc(C(C)=O)cc2[nH]1 | C=C(O)Oc1nc2ccc(C(=C)O)cc2[nH]1 | 34.1 | 35.2 |